Enthalpies of isomers, computed (isolated molecules, 298.15 K)

**C13H16N6O3 (±0.9 kcal/mol)**

isomer: ΔH relative to the lowest isomer listed (kcal/mol)
O=C(Oc1cnccn1)N(CC1CCCCC1)c1nnno1: 0.0
CO[C@@H]1C[C@@H](C(C)=O)[C@H](COc2nn[nH]n2)c2ncncc21: 0.4
Nc1c(Nc2ccccc2O)nnnc1OC[C@@H]1CNCO1: 4.3
COC(=O)c1nnnn1CCC[C@@H]1C[C@H]2c3ocnc3N[C@@H]12: 22.8

**C18H24N4O2 (±0.3 kcal/mol)**

C[C@@H]1c2cnc(C#N)cc2C[C@@]1(CCO)NC(=O)[C@@H]1CCC[C@H]1N: 0.0
C[C@@H]1c2cnc(C#N)cc2C[C@@]1(CCO)NC(=O)[C@H]1CCC[C@@H]1N: 1.1
C[C@@H]1c2cnc(C#N)cc2C[C@@]1(CCO)NC(=O)[C@H]1CCC[C@H]1N: 5.4
C[C@@H]1c2cnc(C#N)cc2C[C@@]1(CCO)NC(=O)[C@@H]1CCC[C@@H]1N: 5.7

**C10H10F3NO (±0.7 kcal/mol)**

NC(=O)c1cccc(CCC(F)(F)F)c1: 0.0
Cc1cccc(C(=O)NCC(F)(F)F)c1: 6.1
CCNC(=O)c1cccc(C(F)(F)F)c1: 8.4
NCCC(=O)c1cccc(C(F)(F)F)c1: 21.1
NCc1cccc(C(=O)CC(F)(F)F)c1: 21.8
NC/C=C/c1cccc(OC(F)(F)F)c1: 36.5